**Electron affinities of radicals, computed (gas phase, 298.15 K, machine-learned potential, ±2 kJ/mol)**

radical	anion	electron affinity (kJ/mol)
CSCC(N)[CH]C(=O)O	CSCC(N)[CH-]C(=O)O	200
CSCC(N)CC([O])=O	CSCC(N)CC(=O)[O-]	359